Reaction enthalpies from bond strengths, computed (gas phase, 298.15 K, bond dissociation enthalpies in kcal/mol, ±0.5 kcal/mol)

C=NOC(=O)CCCl + F → C=NOC(=O)CF + CCl; broken C-C in C=NOC(=O)CCCl 84.8, F-H in F 136.3; formed C-F in C=NOC(=O)CF 104.5, C-H in CCl 99.1; ΔH 221.1 - 203.6 = 17.5 kcal/mol

N#CC(O)C(O)C=O + OO → N#CC(O)C(O)C(=O)O + O; broken C-H in N#CC(O)C(O)C=O 92.5, O-O in OO 50.1; formed C-O in N#CC(O)C(O)C(=O)O 111.8, H-O in O 118.6; ΔH 142.6 - 230.4 = -87.8 kcal/mol

CSCC(C)(C)N + C → CSC + CC(C)(C)N; broken S-C in CSCC(C)(C)N 73.4, C-H in C 104.7; formed S-C in CSC 72.8, C-H in CC(C)(C)N 101.7; ΔH 178.1 - 174.5 = 3.6 kcal/mol

NC(=O)NC(=O)O + CCl → CC(N)=O + O=C(O)NCl; broken C-N in NC(=O)NC(=O)O 105.1, C-Cl in CCl 83.6; formed C-C in CC(N)=O 87.7, N-Cl in O=C(O)NCl 63.0; ΔH 188.7 - 150.7 = 38.0 kcal/mol